Vibrations (calculated, gas phase, harmonic)

COCC/C(=N\O)SC, C5H11NO2S:

Vibrational wavenumbers, cm⁻¹: 45, 73, 82, 124, 148, 181, 195, 233, 254, 283, 324, 360, 396, 462, 484, 605, 738, 778, 844, 935, 982, 990, 1005, 1058, 1080, 1167, 1175, 1193, 1234, 1249, 1315, 1325, 1355, 1384, 1427, 1465, 1481, 1483, 1491, 1500, 1514, 1535, 1660, 2986, 2996, 3037, 3051, 3060, 3071, 3131, 3142, 3159, 3160, 3847
Zero-point energy: 103.3 kcal/mol
Entropy at 298.15 K (vibrations below 60 cm^-1 counted as 60): 442.8 J/(mol K)
Rotational constants (GHz): 2.260, 0.684, 0.567

COCC/C(=N/O)c1ccc(C)cc1, C11H15NO2:

Vibrational wavenumbers, cm⁻¹: 26, 29, 34, 64, 78, 98, 155, 175, 208, 235, 273, 309, 337, 339, 375, 407, 411, 448, 503, 538, 603, 646, 665, 674, 740, 818, 836, 853, 854, 954, 963, 984, 989, 1008, 1036, 1041, 1064, 1082, 1122, 1131, 1173, 1187, 1203, 1209, 1243, 1255, 1285, 1304, 1323, 1341, 1359, 1402, 1417, 1423, 1437, 1468, 1481, 1497, 1500, 1500, 1511, 1528, 1553, 1615, 1663, 1703, 2981, 2993, 3018, 3039, 3041, 3047, 3106, 3117, 3128, 3140, 3169, 3173, 3186, 3208, 3843
Zero-point energy: 152.8 kcal/mol
Entropy at 298.15 K (vibrations below 60 cm^-1 counted as 60): 510.4 J/(mol K)
Rotational constants (GHz): 0.905, 0.462, 0.383

COCC/C(=N\O)c1ccc(C)cc1, C11H15NO2:

Vibrational wavenumbers, cm⁻¹: 26, 40, 56, 73, 90, 95, 154, 194, 225, 231, 280, 314, 340, 357, 378, 411, 417, 442, 480, 524, 593, 640, 661, 728, 758, 815, 840, 857, 863, 928, 975, 988, 993, 1010, 1040, 1043, 1064, 1080, 1110, 1136, 1171, 1188, 1207, 1210, 1243, 1256, 1288, 1306, 1320, 1344, 1373, 1414, 1417, 1422, 1437, 1481, 1482, 1494, 1499, 1502, 1513, 1532, 1558, 1613, 1662, 1676, 2991, 2997, 3038, 3049, 3054, 3072, 3103, 3125, 3126, 3140, 3169, 3174, 3207, 3209, 3848
Zero-point energy: 153.2 kcal/mol
Entropy at 298.15 K (vibrations below 60 cm^-1 counted as 60): 507.2 J/(mol K)
Rotational constants (GHz): 1.083, 0.402, 0.313